Conformers of CS(=O)(=O)CC#CCC(N)=O (computed, isolated molecules, atoms numbered as in the SMILES, hydrogens last, from a machine-learned potential, ±0.4 kJ/mol)

conformer  shape                                                                                     energy above the lowest (kJ/mol)
1          C1-S2-C5-C6 -67°; C7-C8-C9-N10 -5°; C8-C9-N10-H19 -177°; hydrogen bond N10-H···O3 2.19 Å  0.0
2          C1-S2-C5-C6 165°; C7-C8-C9-N10 1°; C8-C9-N10-H19 1°; hydrogen bond N10-H···O3 2.20 Å      8.3